Geometry, calculated (isolated molecules, Å, at the energy minimum):

12
C4H5ClO2
C -0.877 0.428 -0.241
H 1.377 -0.843 -1.403
Cl -3.082 -0.649 0.942
C -1.324 -0.370 0.953
C 1.562 -0.398 -0.425
O -0.648 -0.790 1.831
H 1.394 -1.169 0.327
H 2.585 -0.040 -0.370
H -1.443 1.357 -0.265
C 0.613 0.743 -0.201
H -1.135 -0.147 -1.132
O 0.979 1.879 -0.015

Structure: CC(=O)CC(=O)Cl

20
C6H11NO2
H 1.028 -0.810 1.438
N -0.902 -0.153 0.915
H -0.301 -1.609 2.313
H 0.198 -1.260 -1.981
H -2.772 0.698 0.661
C -0.782 -0.252 -0.432
C 0.050 -0.669 1.881
H -2.590 -0.274 2.140
H 2.277 1.856 -1.938
H 0.154 0.057 2.686
C -2.103 0.438 1.472
H 0.536 1.487 -2.178
C 1.617 0.040 -1.031
O -1.602 0.217 -1.209
C 0.462 -0.948 -0.974
O 2.528 -0.014 -0.235
H 0.760 -1.809 -0.383
H 1.750 0.594 -3.072
H -1.853 1.334 2.041
C 1.543 1.077 -2.116

Structure: CC(=O)CC(=O)N(C)C

23
C10H10O3
H 2.003 1.491 3.221
C -1.029 -0.022 -2.156
H -0.468 0.523 -4.830
H 1.308 0.480 -4.690
C 0.274 0.391 -2.827
H 0.336 -0.991 -4.451
H -0.809 -1.515 4.407
H 0.902 0.171 5.000
C 1.256 0.753 2.964
C 0.377 0.087 -4.297
O 1.161 0.929 -2.207
H -1.415 -1.875 2.018
C -0.989 0.315 -0.694
C -0.671 -1.145 2.301
O -0.342 -0.663 -0.013
C -0.040 -0.397 1.324
C 0.922 0.552 1.631
H -1.853 0.513 -2.625
C -0.325 -0.937 3.633
C 0.635 0.011 3.965
H -1.179 -1.092 -2.306
H 1.389 1.113 0.834
O -1.441 1.307 -0.200

Structure: CC(=O)CC(=O)Oc1ccccc1

14
C4H5NO4
H -1.030 0.114 1.079
C 1.549 -0.588 1.313
H -1.193 -1.487 0.328
C 0.741 -0.598 0.052
H 1.484 0.408 1.753
O -0.195 2.057 -0.378
C -0.773 -0.489 0.210
H 2.584 -0.826 1.091
N -0.856 1.559 -1.281
H 1.141 -1.295 2.035
O -2.137 -0.346 -1.794
O 1.219 -0.693 -1.053
O -1.169 2.077 -2.327
C -1.365 0.106 -1.027

Structure: CC(=O)CC(=O)[N+](=O)[O-]

28
C9H15NO3
C -2.246 1.492 1.446
H 3.082 -1.240 -3.058
C 0.992 -0.591 0.769
H -3.285 1.243 1.660
H -1.866 2.122 2.248
N 1.897 0.459 -1.223
C 2.389 0.709 -2.512
H 2.924 -0.055 -4.391
H -1.977 -0.110 -0.759
H -1.416 -1.576 0.050
O 1.318 -1.762 -1.290
H -2.520 -0.781 2.890
C 2.483 -0.434 -3.476
C -1.433 0.211 1.322
C -1.985 -0.656 0.184
H -2.208 2.070 0.524
H -1.056 0.022 3.458
H 1.883 -0.369 1.357
O 2.721 1.840 -2.782
H -0.950 -1.513 2.586
H -3.016 -0.928 0.408
H 1.496 -0.850 -3.666
H 1.832 1.284 -0.640
H 0.599 -1.558 1.061
C 1.408 -0.712 -0.693
C -1.481 -0.565 2.643
O 0.405 1.696 0.886
C 0.012 0.553 0.998

Structure: CC(=O)NC(=O)CC(=O)C(C)(C)C

25
C8H13NO3
H -1.912 2.208 -0.676
C 0.567 -0.123 1.407
H -0.979 0.770 -3.211
H 0.953 -3.013 2.044
C -1.446 1.605 -2.692
H 1.955 -2.072 3.113
C 0.111 1.227 0.866
H 2.025 -0.100 -0.022
H 2.664 -3.479 2.265
H -0.815 1.475 1.376
O 3.324 -2.072 0.315
H -0.894 2.505 -2.951
O 0.935 1.122 -1.358
C -0.042 1.244 -0.648
H -3.246 0.175 -1.147
H -1.768 -0.772 -1.317
C 2.394 -1.800 1.038
O -0.022 -0.670 2.313
C 1.967 -2.651 2.194
H -2.469 1.708 -3.052
N 1.690 -0.614 0.785
C -2.212 0.091 -0.820
H -2.211 -0.096 0.254
C -1.444 1.365 -1.194
H 0.873 1.966 1.119

Structure: CC(=O)NC(=O)CC(=O)C(C)C